Electron affinities of radicals, computed (gas phase, 298.15 K, ±0.03 eV)

radical,anion,electron affinity (eV)
CSC=C[O],CSC=C[O-],1.916
[NH]C(=O)c1nnc(C(N)S(N)(=O)=O)o1,[NH-]C(=O)c1nnc(C(N)S(N)(=O)=O)o1,3.846
N[C](c1nnc(C(N)=O)o1)S(N)(=O)=O,NC(=O)c1nnc([C-](N)S(N)(=O)=O)o1,2.518
[NH]S(=O)(=O)C(N)c1nnc(C(N)=O)o1,[NH-]S(=O)(=O)C(N)c1nnc(C(N)=O)o1,3.917
[CH2]C(=O)c1cscc1C#N,[CH2-]C(=O)c1cscc1C#N,2.414